Reaction energies, computed (isolated molecules, 298.15 K, ±0.04 eV)

reaction,type,ΔH (eV)
CSc1cccc(C(=O)NCN(C)C)c1 + OO (hydrogen peroxide) -> CN(C)CNC(=O)c1cccc(S(C)=O)c1 + O (water),oxidation of the sulfur atom with hydrogen peroxide,-2.186
CSc1cccc(C(=O)NCN(C)C)c1 + ClCl (chlorine) -> CSc1cc(C(=O)NCN(C)C)ccc1Cl + Cl (hydrogen chloride),chlorination of the aromatic ring,-1.187
CSc1cccc(C(=O)NCOC(C)=O)c1 + OO (hydrogen peroxide) -> CC(=O)OCNC(=O)c1cccc(S(C)=O)c1 + O (water),oxidation of the sulfur atom with hydrogen peroxide,-2.173
CSc1cccc(C(=O)NCOC(C)=O)c1 + O (water) -> CC(=O)OCN + CSc1cccc(C(=O)O)c1,hydrolysis of the C(=O)-N bond,0.191
CSc1cccc(C(=O)NCS)c1 + O (water) -> CSc1cccc(C(=O)O)c1 + NCS,hydrolysis of the C(=O)-N bond,0.216
CSc1cccc(C(=O)NCS)c1 + ClCl (chlorine) -> CSc1cccc(C(=O)NC(S)Cl)c1 + Cl (hydrogen chloride),chlorination of a saturated carbon,-1.152